# Reaction enthalpies from bond strengths (calculated, isolated molecules, 298.15 K, bond dissociation enthalpies in kcal/mol, ±0.5 kcal/mol)

C#CCCCN(C)C + ammonia (N) → methylamine (CN) + C#CCCCNC
Broken: C-N in C#CCCCN(C)C 77.6, N-H in ammonia (N) 107.2
Formed: C-N in methylamine (CN) 84.2, N-H in C#CCCCNC 93.3
ΔH = 184.8 - 177.5 = 7.3 kcal/mol

C#CCCCOC + bromine (BrBr) → COCCCBr + bromoacetylene (C#CBr)
Broken: C-C in C#CCCCOC 125.9, Br-Br in bromine (BrBr) 46.0
Formed: C-Br in COCCCBr 72.2, C-Br in bromoacetylene (C#CBr) 95.3
ΔH = 171.9 - 167.5 = 4.4 kcal/mol

C#CCCCOc1ccccc1 + water (O) → C#CCC(O)COc1ccccc1 + hydrogen ([H][H])
Broken: C-H in C#CCCCOc1ccccc1 102.0, O-H in water (O) 118.6
Formed: C-O in C#CCC(O)COc1ccccc1 99.0, H-H in hydrogen ([H][H]) 104.1
ΔH = 220.6 - 203.1 = 17.5 kcal/mol

C#CCCCS(C)=O + hydrogen ([H][H]) → CCCS(C)=O + acetylene (C#C)
Broken: C-C in C#CCCCS(C)=O 125.7, H-H in hydrogen ([H][H]) 104.1
Formed: C-H in CCCS(C)=O 101.5, C-H in acetylene (C#C) 133.2
ΔH = 229.8 - 234.7 = -4.9 kcal/mol

C#CCCCc1ccc(C)cc1 + methane (C) → Cc1ccc(C)cc1 + C#CCCC
Broken: C-C in C#CCCCc1ccc(C)cc1 103.9, C-H in methane (C) 104.7
Formed: C-C in Cc1ccc(C)cc1 103.2, C-H in C#CCCC 101.6
ΔH = 208.6 - 204.8 = 3.8 kcal/mol

C#CCCF + hydrogen chloride (Cl) → chloromethylacetylene (C#CCCl) + fluoromethane (CF)
Broken: C-C in C#CCCF 80.7, Cl-H in hydrogen chloride (Cl) 103.0
Formed: C-Cl in chloromethylacetylene (C#CCCl) 69.6, C-H in fluoromethane (CF) 101.0
ΔH = 183.7 - 170.6 = 13.1 kcal/mol

C#CCCN[N+](=O)[O-] + hydrogen ([H][H]) → C#CCCN + O=[NH+][O-]
Broken: N-N in C#CCCN[N+](=O)[O-] 51.2, H-H in hydrogen ([H][H]) 104.1
Formed: N-H in C#CCCN 100.3, N-H in O=[NH+][O-] 70.4
ΔH = 155.3 - 170.7 = -15.4 kcal/mol

C#CCCSC + water (O) → (2-hydroxyethyl)acetylene (C#CCCO) + methanethiol (CS)
Broken: C-S in C#CCCSC 73.4, O-H in water (O) 118.6
Formed: C-O in (2-hydroxyethyl)acetylene (C#CCCO) 96.0, S-H in methanethiol (CS) 86.1
ΔH = 192.0 - 182.1 = 9.9 kcal/mol